## Geometry (computed, gas phase, Å, at the energy minimum)

22
C11H9NO
H 1.76 0.09 -0.60
C 1.00 0.92 -2.36
H -1.83 -1.34 -0.54
H -0.67 2.02 0.20
N -0.02 0.89 3.31
C 1.36 -0.26 -1.56
C -0.54 1.29 1.00
H 2.15 -0.81 -2.06
C -1.06 -0.58 -0.62
C -0.72 -0.06 0.76
C 0.68 1.88 -3.01
O 0.21 -3.52 -2.00
H -1.46 0.24 -1.22
C 0.16 -1.15 -1.30
C -0.53 -0.93 1.83
C -0.20 1.72 2.28
H 0.42 2.73 -3.59
C -0.19 -0.41 3.07
H -0.64 -2.00 1.70
H -0.05 2.77 2.48
C 0.19 -2.40 -1.68
H -0.04 -1.07 3.92
SMILES: C#CCC(=C=O)Cc1ccncc1

13
C6H6O
H 1.80 0.62 -3.17
H -0.04 1.81 0.15
C 1.20 0.17 -2.42
H -1.67 1.32 0.62
H -0.45 1.63 1.86
O 0.71 -1.40 2.78
C -0.29 -0.97 -0.52
C -0.61 1.22 0.87
H 0.01 -2.01 -0.39
C 0.53 -0.36 -1.57
H -1.33 -0.98 -0.85
C -0.18 -0.22 0.79
C 0.30 -0.84 1.85
SMILES: C#CCC(C)=C=O

10
C5H3ClO
H 0.64 -1.51 0.59
H 2.60 1.18 -2.00
Cl -1.65 -1.10 -1.30
C 0.38 -0.45 0.51
C 1.26 0.19 -0.47
H 0.53 -0.00 1.49
C -1.94 0.35 0.85
C 1.97 0.72 -1.29
C -1.07 -0.33 0.14
O -2.71 0.95 1.49
SMILES: C#CCC(Cl)=C=O

10
C5H3FO
H 0.65 0.88 1.35
F -1.51 -0.72 1.18
H 2.51 -2.33 -0.67
C 1.22 -0.57 -0.06
C -1.08 0.23 0.31
C 0.38 0.56 0.34
C -1.95 0.77 -0.51
C 1.91 -1.50 -0.38
H 0.56 1.41 -0.32
O -2.69 1.28 -1.25
SMILES: C#CCC(F)=C=O

11
C5H4OS
H 1.53 -0.83 0.65
O -1.50 -1.88 -2.14
C -0.75 -1.22 -1.57
C 0.46 -0.69 0.53
S 0.90 0.78 -1.89
H 0.18 1.81 -1.44
C 0.14 -0.48 -0.93
C 0.03 0.45 1.35
C -0.32 1.41 1.98
H -0.03 -1.60 0.90
H -0.63 2.25 2.56
SMILES: C#CCC(S)=C=O